## Conformers, computed (gas phase, atoms numbered as in the SMILES, hydrogens last, ±0.4 kJ/mol)

### C/C(=C/CF)[C@H]1CO1

| conformer | shape | ΔE (kJ/mol) |
| --- | --- | --- |
| 1 | C2-C3-C4-F5 -149°; C1-C2-C6-C7 88° | 0.0 |
| 2 | C2-C3-C4-F5 -114°; C1-C2-C6-C7 -122° | 1.3 |
| 3 | C2-C3-C4-F5 129°; C1-C2-C6-C7 92° | 2.4 |
| 4 | C2-C3-C4-F5 7°; C1-C2-C6-C7 -96° | 8.6 |

### C/C(=C\CF)[C@H]1CO1

| conformer | shape | ΔE (kJ/mol) |
| --- | --- | --- |
| 1 | C2-C3-C4-F5 -117°; C1-C2-C6-C7 109° | 0.0 |
| 2 | C2-C3-C4-F5 -122°; C1-C2-C6-C7 -138° | 5.6 |

### COC(=O)c1cn(/C=C\c2cc([N+](=O)[O-])ccc2O)c2c1CCC2

| conformer | shape | ΔE (kJ/mol) |
| --- | --- | --- |
| 1 | C1-O2-C3-O4 0°; O2-C3-C5-C6 -179°; C6-N7-C8-C9 -25°; C8-C9-C10-C11 129°; C11-C12-N13-O14 -180° | 0.0 |
| 2 | C1-O2-C3-O4 0°; O2-C3-C5-C6 178°; C6-N7-C8-C9 -136°; C8-C9-C10-C11 42°; C11-C12-N13-O14 -178° | 1.3 |
| 3 | C1-O2-C3-O4 0°; O2-C3-C5-C6 -1°; C6-N7-C8-C9 145°; C8-C9-C10-C11 -49°; C11-C12-N13-O14 -1° | 2.5 |
| 4 | C1-O2-C3-O4 0°; O2-C3-C5-C6 1°; C6-N7-C8-C9 -16°; C8-C9-C10-C11 -65°; C11-C12-N13-O14 -2° | 2.7 |

### NC(=O)[C@H]1C=CCC[C@H]1Cc1ccccc1

| conformer | shape | ΔE (kJ/mol) |
| --- | --- | --- |
| 1 | H17-N1-C2-O3 -6°; N1-C2-C4-C5 -27°; C8-C9-C10-C11 -164°; C9-C10-C11-C12 -102° | 0.0 |
| 2 | H17-N1-C2-O3 -163°; N1-C2-C4-C5 86°; C8-C9-C10-C11 177°; C9-C10-C11-C12 -112° | 0.4 |
| 3 | H17-N1-C2-O3 -8°; N1-C2-C4-C5 -36°; C8-C9-C10-C11 -66°; C9-C10-C11-C12 106° | 0.7 |
| 4 | H17-N1-C2-O3 8°; N1-C2-C4-C5 -15°; C8-C9-C10-C11 -58°; C9-C10-C11-C12 111° | 3.4 |
| 5 | H17-N1-C2-O3 179°; N1-C2-C4-C5 114°; C8-C9-C10-C11 -66°; C9-C10-C11-C12 -74° | 6.3 |

### NC(=O)[C@H]1C=CCC[C@@H]1Cc1ccccc1

| conformer | shape | ΔE (kJ/mol) |
| --- | --- | --- |
| 1 | H17-N1-C2-O3 -5°; N1-C2-C4-C5 -42°; C8-C9-C10-C11 -59°; C9-C10-C11-C12 -90° | 0.0 |
| 2 | H17-N1-C2-O3 174°; N1-C2-C4-C5 -10°; C8-C9-C10-C11 59°; C9-C10-C11-C12 -111° | 1.7 |
| 3 | H17-N1-C2-O3 -6°; N1-C2-C4-C5 -44°; C8-C9-C10-C11 67°; C9-C10-C11-C12 -104° | 2.0 |
| 4 | H17-N1-C2-O3 7°; N1-C2-C4-C5 83°; C8-C9-C10-C11 69°; C9-C10-C11-C12 -106° | 2.9 |
| 5 | H17-N1-C2-O3 -14°; N1-C2-C4-C5 102°; C8-C9-C10-C11 -172°; C9-C10-C11-C12 -65° | 3.5 |

### C[C@H](C(=O)c1nc(Cl)nn1C(=O)O[C@H](Br)C(N)=O)S(N)(=O)=O

| conformer | shape | ΔE (kJ/mol) |
| --- | --- | --- |
| 1 | C1-C2-C3-O4 -13°; C2-C3-C5-N6 -62°; N9-N10-C11-O12 170°; N10-C11-O13-C14 177°; C11-O13-C14-Br15 -78°; hydrogen bond N20-H···O12 2.15 Å | 0.0 |
| 2 | C1-C2-C3-O4 -27°; C2-C3-C5-N6 -40°; N9-N10-C11-O12 -10°; N10-C11-O13-C14 173°; C11-O13-C14-Br15 -75°; hydrogen bond N17-H···O4 2.14 Å | 7.4 |
| 3 | C1-C2-C3-O4 -16°; C2-C3-C5-N6 -59°; N9-N10-C11-O12 165°; N10-C11-O13-C14 -175°; C11-O13-C14-Br15 -153°; hydrogen bond N20-H···O12 2.14 Å | 13.3 |
| 4 | C1-C2-C3-O4 98°; C2-C3-C5-N6 -86°; N9-N10-C11-O12 -179°; N10-C11-O13-C14 178°; C11-O13-C14-Br15 -80°; hydrogen bond N20-H···N6 2.24 Å | 17.1 |